Computed enthalpies of homolysis (isolated molecules, 298.15 K, some bonds left out, ±0.6 kcal/mol):

CCCCc1cccc(S(C)(=O)=O)c1:

bond: radicals formed; enthalpy of homolysis (kcal/mol)
C-S: CCCCc1cccc([S](=O)=O)c1 + methyl radical ([CH3]); 71.6
C-C: [CH2]CC + [CH2]c1cccc(S(C)(=O)=O)c1; 77.8
C-S: CCCCc1c[c]ccc1 + C[S](=O)=O; 83.3
C-H: CCC[CH]c1cccc(S(C)(=O)=O)c1 + hydrogen atom ([H]); 88.2
C-C: ethyl radical ([CH2]C) + [CH2]Cc1cccc(S(C)(=O)=O)c1; 89.3
C-C: methyl radical ([CH3]) + [CH2]CCc1cccc(S(C)(=O)=O)c1; 89.7
C-H: C[CH]CCc1cccc(S(C)(=O)=O)c1 + hydrogen atom ([H]); 98.8
C-H: CC[CH]Cc1cccc(S(C)(=O)=O)c1 + hydrogen atom ([H]); 99.4
C-H: [CH2]CCCc1cccc(S(C)(=O)=O)c1 + hydrogen atom ([H]); 101.3
C-C: [CH2]CCC + CS(=O)(=O)c1c[c]ccc1; 103.8
C-H: [CH2]S(=O)(=O)c1cccc(CCCC)c1 + hydrogen atom ([H]); 104.2
C-H: CCCCc1[c]ccc(S(C)(=O)=O)c1 + hydrogen atom ([H]); 112.7
C-H: CCCCc1c[c]cc(S(C)(=O)=O)c1 + hydrogen atom ([H]); 113.0
C-H: CCCCc1[c]c(S(C)(=O)=O)ccc1 + hydrogen atom ([H]); 114.1
C-H: CCCCc1cc[c]c(S(C)(=O)=O)c1 + hydrogen atom ([H]); 114.7

CC(=O)NC(C(=O)NC1(Br)CCCCN1)C(F)F:

C-Br: CC(=O)NC(C(=O)N[C]1CCCCN1)C(F)F + bromine atom ([Br]); 65.8
C-C: CC(=O)N[CH]C(F)F + O=[C]NC1(Br)CCCCN1; 84.0
C-C: CC(=O)N[CH]C(=O)NC1(Br)CCCCN1 + F[CH]F; 85.5
C-H: CC(=O)N[C](C(=O)NC1(Br)CCCCN1)C(F)F + hydrogen atom ([H]); 91.3
C-C: methyl radical ([CH3]) + O=[C]NC(C(=O)NC1(Br)CCCCN1)C(F)F; 92.1
C-N: CC([NH])=O + O=C([CH]C(F)F)NC1(Br)CCCCN1; 95.1
C-N: acetyl radical (C[C]=O) + [NH]C(C(=O)NC1(Br)CCCCN1)C(F)F; 96.6
C-H: [CH2]C(=O)NC(C(=O)NC1(Br)CCCCN1)C(F)F + hydrogen atom ([H]); 98.6
C-N: CC(=O)NC(C([NH])=O)C(F)F + Br[C]1CCCCN1; 99.3
C-H: CC(=O)NC(C(=O)NC1(Br)C[CH]CCN1)C(F)F + hydrogen atom ([H]); 100.1
C-H: CC(=O)NC(C(=O)NC1(Br)CC[CH]CN1)C(F)F + hydrogen atom ([H]); 100.2
N-H: CC(=O)NC(C(=O)NC1(Br)CCCC[N]1)C(F)F + hydrogen atom ([H]); 103.1
C-H: CC(=O)NC([C](F)F)C(=O)NC1(Br)CCCCN1 + hydrogen atom ([H]); 104.7
N-H: CC(=O)[N]C(C(=O)NC1(Br)CCCCN1)C(F)F + hydrogen atom ([H]); 110.5
C-F: CC(=O)NC([CH]F)C(=O)NC1(Br)CCCCN1 + fluorine atom ([F]); 121.2

CCc1cc(N(C)C)on1:

C-N: CCc1cc([N]C)on1 + methyl radical ([CH3]); 68.4
C-C: methyl radical ([CH3]) + [CH2]c1cc(N(C)C)on1; 81.1
C-H: C[CH]c1cc(N(C)C)on1 + hydrogen atom ([H]); 90.5
C-H: [CH2]N(C)c1cc(CC)no1 + hydrogen atom ([H]); 92.7
C-H: [CH2]Cc1cc(N(C)C)on1 + hydrogen atom ([H]); 101.7
C-N: CCc1c[c]on1 + C[N]C; 105.1
C-C: ethyl radical ([CH2]C) + CN(C)c1c[c]no1; 107.5
C-H: CCc1[c]c(N(C)C)on1 + hydrogen atom ([H]); 120.9